**Enthalpies of isomers, computed (gas phase, 298.15 K)**

C11H14FN2O4P (±0.3 kcal/mol)

isomer: ΔH relative to the lowest isomer listed (kcal/mol)
- C[P@](CC=O)O[C@@H](C(=O)[C@@H](F)NO)c1ccncc1: 2.1
- C[P@](CC=O)O[C@@H](C(=O)[C@H](F)NO)c1ccncc1: 3.2
- C[P@](CC=O)O[C@H](C(=O)[C@H](F)NO)c1ccncc1: 0.0
- C[P@](CC=O)O[C@H](C(=O)[C@@H](F)NO)c1ccncc1: 0.7

C7H15NO2S (±0.5 kcal/mol)

- CC1CCN(S(C)(=O)=O)CC1: 9.8
- CC[C@H]1CCN(S(C)(=O)=O)C1: 15.3
- CCN1CC[C@H](S(C)(=O)=O)C1: 22.2
- CC(C)(C)COC(=O)[C@H](N)S: 0.0
- CN1CCC(S(C)(=O)=O)CC1: 19.3

C12H27N3O (±0.3 kcal/mol)

- CO[C@H](N)N1C[C@H](N)CC[C@H](C(C)(C)C)C1: 0.1
- CO[C@H](N)N1C[C@@H](N)CC[C@@H](C(C)(C)C)C1: 0.2
- CO[C@H](N)N1C[C@@H](N)CC[C@H](C(C)(C)C)C1: 0.0
- CO[C@H](N)N1C[C@H](N)CC[C@@H](C(C)(C)C)C1: 1.2

C5H8FNO (±0.18 kcal/mol)

- C[C@H]1NC(=O)[C@H]1CF: 0.8
- C[C@H]1NC(=O)[C@@H]1CF: 0.0